## Calculated tautomeric equilibria (gas phase, 298.15 K, from a machine-learned potential, ±2 kJ/mol)

tautomer A	tautomer B	ΔH (A to B) (kJ/mol)	ΔG (A to B) (kJ/mol)	B at equilibrium (%)
CC(C)c1ccc(C(=N)O)nn1	CC(C)c1ccc(C(N)=O)nn1	-49.0	-51.4	>99
C=C(O)c1ccc(CC)nn1	CCc1ccc(C(C)=O)nn1	-35.2	-39.0	>99
CCc1ccc(=N)[nH]n1	CCc1ccc(N)nn1	-34.6	-34.5	>99